Heats of reaction, calculated (gas phase, 298.15 K, ±3 kJ/mol)

reaction: ΔH (kJ/mol)
CSC=CCC(=O)O + ClCl (chlorine) -> O=C(O)CC=CSCCl + Cl (hydrogen chloride): -111
CSC=CCC(=O)O -> CC=CSC + O=C=O (carbon dioxide): -29
CSC=CCC(=O)O + C (methane) -> CC(=O)O (acetic acid) + CC=CSC: 9
CSC=CCC(=O)O + Cl (hydrogen chloride) -> CSC(Cl)CCC(=O)O: -60
NC1COC2SCCC12 + ClCl (chlorine) -> NC1C(Cl)OC2SCCC21 + Cl (hydrogen chloride): -152
NC1COC2SCCC12 + ClCl (chlorine) -> NC1(Cl)COC2SCCC21 + Cl (hydrogen chloride): -142
NC1COC2SCCC12 + OO (hydrogen peroxide) -> NC1COC2C1CCS2=O + O (water): -210